A relaxed molecule: calculated positions (Å); atoms in no particular order

{"atoms": ["H", "H", "C", "C", "H", "H", "H", "H", "H", "C", "H", "F", "H", "C", "B", "H", "O", "C"],
 "positions": [[0.202, 1.381, 2.148], [-0.994, 0.278, -2.948], [-1.488, -0.228, -0.931], [-0.691, -0.438, -2.19], [-2.031, -1.196, 0.879], [2.313, 2.025, 0.865], [-0.832, -1.455, -2.558], [0.464, -1.283, 1.965], [2.462, 0.535, 1.828], [-1.15, -1.12, 0.23], [0.37, -0.32, -1.966], [2.286, 0.298, -0.159], [-0.894, -2.133, -0.085], [0.44, 0.953, 1.166], [-0.034, -0.541, 1.17], [-0.049, 1.574, 0.417], [-2.311, 0.659, -0.831], [1.942, 1.012, 0.998]]}

SMILES: CC(=O)CBCCF